Calculated conformers (isolated molecules, atoms numbered as in the SMILES, hydrogens last, from a machine-learned potential, ±0.1 kcal/mol):

C[C@](N)(C#N)C(F)F:

conformer	shape	energy above the lowest (kcal/mol)
1	C1-C2-N3-H12 -56°; C1-C2-C6-F7 63°	0.00
2	C1-C2-N3-H12 179°; C1-C2-C6-F7 -177°	0.84
3	C1-C2-N3-H12 -58°; C1-C2-C6-F7 -56°	1.37
4	C1-C2-N3-H12 57°; C1-C2-C6-F7 176°	3.66

OCn1nc2c(n1)CCCC2:

conformer	shape	energy above the lowest (kcal/mol)
1	H12-O1-C2-N3 66°; O1-C2-N3-N4 95°	0.00
2	H12-O1-C2-N3 -65°; O1-C2-N3-N4 -96°	0.01
3	H12-O1-C2-N3 179°; O1-C2-N3-N4 -86°	3.46

O=C/C=C/OC(F)(F)F:

conformer	shape	energy above the lowest (kcal/mol)
1	O1-C2-C3-C4 -179°; C3-C4-O5-C6 -180°; C4-O5-C6-F7 60°	0.00
2	O1-C2-C3-C4 180°; C3-C4-O5-C6 0°; C4-O5-C6-F7 -180°	0.89
3	O1-C2-C3-C4 0°; C3-C4-O5-C6 180°; C4-O5-C6-F7 -61°	1.24
4	O1-C2-C3-C4 0°; C3-C4-O5-C6 0°; C4-O5-C6-F7 -61°	2.20

O=C/C=C\OC(F)(F)F:

conformer	shape	energy above the lowest (kcal/mol)
1	O1-C2-C3-C4 -180°; C3-C4-O5-C6 179°; C4-O5-C6-F7 180°	0.00
2	O1-C2-C3-C4 1°; C3-C4-O5-C6 179°; C4-O5-C6-F7 -60°	2.88
3	O1-C2-C3-C4 179°; C3-C4-O5-C6 1°; C4-O5-C6-F7 -61°	5.51